Conformers (calculated, isolated molecules, atoms numbered as in the SMILES, hydrogens last, ±0.1 kcal/mol)

Nc1ccc([C@H](O)Cl)cc1

conformer: shape | relative energy (kcal/mol)
- 1: H11-N1-C2-C3 26°; C4-C5-C6-O7 -152°; C5-C6-O7-H16 -176° | 0.00
- 2: H11-N1-C2-C3 -156°; C4-C5-C6-O7 -100°; C5-C6-O7-H16 -44° | 0.50

O=C(O)[C@H](O)Cl

- 1: O1-C2-O3-H7 2°; O1-C2-C4-O5 21°; C2-C4-O5-H9 -30°; hydrogen bond O5-H···O1 2.18 Å | 0.00
- 2: O1-C2-O3-H7 -1°; O1-C2-C4-O5 -142°; C2-C4-O5-H9 -48° | 1.98
- 3: O1-C2-O3-H7 169°; O1-C2-C4-O5 0°; C2-C4-O5-H9 -15°; hydrogen bond O5-H···O1 2.06 Å | 3.08
- 4: O1-C2-O3-H7 176°; O1-C2-C4-O5 -158°; C2-C4-O5-H9 -174°; hydrogen bond O3-H···O5 1.99 Å | 4.33

OB(O)[C@H](O)Cl

- 1: H7-O1-B2-O3 2°; O1-B2-O3-H8 178°; O1-B2-C4-O5 -163°; B2-C4-O5-H10 -178°; hydrogen bond O3-H···O5 2.23 Å | 0.00
- 2: H7-O1-B2-O3 -3°; O1-B2-O3-H8 172°; O1-B2-C4-O5 8°; B2-C4-O5-H10 -26°; hydrogen bond O5-H···O1 2.23 Å | 0.83
- 3: H7-O1-B2-O3 180°; O1-B2-O3-H8 174°; O1-B2-C4-O5 -29°; B2-C4-O5-H10 -61° | 2.78
- 4: H7-O1-B2-O3 -2°; O1-B2-O3-H8 4°; O1-B2-C4-O5 30°; B2-C4-O5-H10 179° | 6.03

O[C@H](Cl)C1CC1

- 1: H7-O1-C2-Cl3 -60°; O1-C2-C4-C5 -36° | 0.00
- 2: H7-O1-C2-Cl3 70°; O1-C2-C4-C5 -82° | 0.49
- 3: H7-O1-C2-Cl3 58°; O1-C2-C4-C5 34° | 0.63